Computed vibrations (gas phase, harmonic)

C[C@@H]1[C@H]2C[C@@H](S)CC[C@H]2C[C@@H]1N, C10H19NS:

Vibrational wavenumbers, cm⁻¹: 42, 108, 144, 162, 188, 230, 259, 275, 283, 299, 309, 337, 379, 424, 436, 455, 520, 577, 632, 711, 731, 790, 822, 849, 891, 900, 904, 921, 935, 955, 977, 1000, 1018, 1030, 1068, 1080, 1098, 1109, 1120, 1139, 1167, 1186, 1198, 1231, 1239, 1265, 1284, 1292, 1302, 1320, 1327, 1346, 1360, 1367, 1376, 1382, 1386, 1390, 1398, 1407, 1411, 1482, 1489, 1494, 1504, 1506, 1513, 1657, 2691, 2989, 3008, 3017, 3020, 3025, 3029, 3031, 3035, 3040, 3058, 3065, 3076, 3086, 3092, 3097, 3119, 3500, 3584
Zero-point energy: 7.622 eV
Entropy at 298.15 K (vibrations below 60 cm^-1 counted as 60): 448.4 J/(mol K)
Rotational constants (GHz): 1.619, 0.469, 0.405

CCOc1coc([C@@H](C)C[C@H]2CC[C@@H](C(=O)OC)COC2)c1, C17H26O5:

Vibrational wavenumbers, cm⁻¹: 5, 15, 24, 35, 54, 74, 93, 104, 110, 116, 135, 154, 157, 195, 200, 203, 224, 243, 249, 256, 285, 305, 337, 346, 349, 367, 380, 403, 459, 471, 505, 515, 548, 600, 630, 647, 690, 716, 731, 738, 760, 804, 814, 817, 833, 873, 887, 908, 918, 927, 945, 958, 975, 1006, 1016, 1022, 1053, 1072, 1075, 1082, 1092, 1102, 1131, 1146, 1147, 1157, 1161, 1174, 1184, 1186, 1191, 1218, 1227, 1243, 1258, 1259, 1286, 1303, 1303, 1307, 1317, 1336, 1341, 1346, 1357, 1363, 1379, 1381, 1394, 1399, 1402, 1412, 1418, 1423, 1432, 1459, 1478, 1487, 1494, 1496, 1496, 1498, 1501, 1502, 1508, 1509, 1510, 1519, 1531, 1600, 1667, 1787, 2996, 3007, 3009, 3018, 3022, 3036, 3037, 3039, 3045, 3047, 3053, 3064, 3068, 3070, 3082, 3089, 3098, 3110, 3117, 3121, 3133, 3140, 3146, 3178, 3264, 3299
Zero-point energy: 11.315 eV
Entropy at 298.15 K (vibrations below 60 cm^-1 counted as 60): 664.7 J/(mol K)
Rotational constants (GHz): 0.357, 0.142, 0.118

CCOc1coc([C@@H](C)C[C@H]2CC[C@H](C(=O)OC)COC2)c1, C17H26O5:

Vibrational wavenumbers, cm⁻¹: 12, 20, 39, 42, 59, 72, 79, 104, 117, 124, 142, 152, 167, 200, 206, 227, 247, 250, 257, 277, 296, 303, 328, 333, 353, 382, 413, 438, 446, 456, 474, 523, 574, 626, 634, 643, 655, 687, 708, 732, 755, 798, 804, 833, 840, 878, 892, 900, 908, 918, 945, 949, 1003, 1017, 1021, 1031, 1047, 1069, 1078, 1083, 1092, 1107, 1117, 1139, 1149, 1157, 1170, 1186, 1191, 1192, 1197, 1212, 1219, 1229, 1248, 1253, 1271, 1296, 1307, 1307, 1318, 1326, 1332, 1355, 1358, 1362, 1385, 1389, 1400, 1408, 1412, 1416, 1422, 1431, 1436, 1465, 1477, 1482, 1492, 1494, 1496, 1498, 1500, 1503, 1507, 1509, 1510, 1519, 1531, 1591, 1663, 1789, 3001, 3007, 3008, 3016, 3021, 3030, 3036, 3037, 3047, 3048, 3051, 3053, 3064, 3065, 3080, 3086, 3103, 3112, 3114, 3126, 3134, 3140, 3146, 3176, 3265, 3298
Zero-point energy: 11.322 eV
Entropy at 298.15 K (vibrations below 60 cm^-1 counted as 60): 660.5 J/(mol K)
Rotational constants (GHz): 0.342, 0.162, 0.123

O=[N+]([O-])[C@@H]1[C@@H]2C=CC=C[C@@H]21, C7H7NO2:

Vibrational wavenumbers, cm⁻¹: 32, 128, 136, 279, 303, 452, 466, 541, 566, 611, 695, 700, 731, 795, 806, 819, 884, 950, 952, 979, 986, 1031, 1065, 1068, 1071, 1136, 1194, 1210, 1216, 1361, 1364, 1408, 1429, 1430, 1468, 1599, 1616, 1690, 3171, 3176, 3187, 3194, 3206, 3208, 3213
Zero-point energy: 3.566 eV
Entropy at 298.15 K (vibrations below 60 cm^-1 counted as 60): 370.0 J/(mol K)
Rotational constants (GHz): 2.095, 1.400, 1.312